## Proton affinities (calculated, gas phase, 298.15 K, ±2 kJ/mol)

### C1CNCCC2NCOC2C1

{"ion_formed": "C1C[NH2+]CCC2NCOC2C1", "atom": "N", "proton_affinity_kj_per_mol": 957.8}
{"ion_formed": "C1CNCCC2[NH2+]COC2C1", "atom": "N", "proton_affinity_kj_per_mol": 954.9}
{"ion_formed": "C1CNCCC2NC[OH+]C2C1", "atom": "O", "proton_affinity_kj_per_mol": 875.8}

### CN(C)COc1cccc(-c2ccccc2)c1

{"ion_formed": "C[NH+](C)COc1cccc(-c2ccccc2)c1", "atom": "N", "proton_affinity_kj_per_mol": 948.3}

### O=Cc1ccncc1COc1cc[nH]n1

{"ion_formed": "O=Cc1ccncc1COc1cc[nH][nH+]1", "atom": "N", "proton_affinity_kj_per_mol": 941.1}
{"ion_formed": "O=Cc1cc[nH+]cc1COc1cc[nH]n1", "atom": "N", "proton_affinity_kj_per_mol": 938.6}

### COC(=O)CC(CC=O)C(=O)O

{"ion_formed": "COC(=[OH+])CC(CC=O)C(=O)O", "atom": "O", "proton_affinity_kj_per_mol": 894.4}
{"ion_formed": "COC(=O)CC(CC=O)C(O)=[OH+]", "atom": "O", "proton_affinity_kj_per_mol": 886.4}